# Computed bond dissociation enthalpy by substituent (gas phase, 298.15 K, machine-learned potential, ±0.4 kcal/mol)

substituent: molecule; product; bond dissociation enthalpy (kcal/mol)
formyl: COC(=O)c1cccc(OCC=O)c1; COC(=O)c1[c]ccc(OCC=O)c1 + [H]; 114.4
methoxy: COCOc1cccc(C(=O)OC)c1; COCOc1cc[c]c(C(=O)OC)c1 + [H]; 114.5
acetamido: COC(=O)c1cccc(OCNC(C)=O)c1; COC(=O)c1[c]ccc(OCNC(C)=O)c1 + [H]; 114.6
hydroxy: COC(=O)c1cccc(OCO)c1; COC(=O)c1[c]ccc(OCO)c1 + [H]; 114.6
phenyl: COC(=O)c1cccc(OCc2ccccc2)c1; COC(=O)c1[c]ccc(OCc2ccccc2)c1 + [H]; 114.6
methylthio: COC(=O)c1cccc(OCSC)c1; COC(=O)c1[c]ccc(OCSC)c1 + [H]; 114.6
ethyl: CCCOc1cccc(C(=O)OC)c1; CCCOc1cc[c]c(C(=O)OC)c1 + [H]; 114.6
isopropyl: COC(=O)c1cccc(OCC(C)C)c1; COC(=O)c1[c]ccc(OCC(C)C)c1 + [H]; 114.6
methyl: CCOc1cccc(C(=O)OC)c1; CCOc1cc[c]c(C(=O)OC)c1 + [H]; 114.6
cyclopropyl: COC(=O)c1cccc(OCC2CC2)c1; COC(=O)c1[c]ccc(OCC2CC2)c1 + [H]; 114.6
ethynyl: C#CCOc1cccc(C(=O)OC)c1; C#CCOc1cc[c]c(C(=O)OC)c1 + [H]; 114.6
tert-butyl: COC(=O)c1cccc(OCC(C)(C)C)c1; COC(=O)c1[c]ccc(OCC(C)(C)C)c1 + [H]; 114.6
acetoxy: COC(=O)c1cccc(OCOC(C)=O)c1; COC(=O)c1[c]ccc(OCOC(C)=O)c1 + [H]; 114.6
amino: COC(=O)c1cccc(OCN)c1; COC(=O)c1[c]ccc(OCN)c1 + [H]; 114.6
H: COC(=O)c1cccc(OC)c1; COC(=O)c1[c]ccc(OC)c1 + [H]; 114.6
fluoro: COC(=O)c1cccc(OCF)c1; COC(=O)c1[c]ccc(OCF)c1 + [H]; 114.6
dimethylamino: COC(=O)c1cccc(OCN(C)C)c1; COC(=O)c1[c]ccc(OCN(C)C)c1 + [H]; 114.7
methoxycarbonyl: COC(=O)COc1cccc(C(=O)OC)c1; COC(=O)COc1cc[c]c(C(=O)OC)c1 + [H]; 114.7
aminomethyl: COC(=O)c1cccc(OCCN)c1; COC(=O)c1[c]ccc(OCCN)c1 + [H]; 114.7
vinyl: C=CCOc1cccc(C(=O)OC)c1; C=CCOc1cc[c]c(C(=O)OC)c1 + [H]; 114.7
methylsulfonyl: COC(=O)c1cccc(OCS(C)(=O)=O)c1; COC(=O)c1[c]ccc(OCS(C)(=O)=O)c1 + [H]; 114.7
chloro: COC(=O)c1cccc(OCCl)c1; COC(=O)c1[c]ccc(OCCl)c1 + [H]; 114.7
bromo: COC(=O)c1cccc(OCBr)c1; COC(=O)c1[c]ccc(OCBr)c1 + [H]; 114.7
hydroxymethyl: COC(=O)c1cccc(OCCO)c1; COC(=O)c1[c]ccc(OCCO)c1 + [H]; 114.7
carboxy: COC(=O)c1cccc(OCC(=O)O)c1; COC(=O)c1[c]ccc(OCC(=O)O)c1 + [H]; 114.7
mercapto: COC(=O)c1cccc(OCS)c1; COC(=O)c1[c]ccc(OCS)c1 + [H]; 114.7
cyano: COC(=O)c1cccc(OCC#N)c1; COC(=O)c1[c]ccc(OCC#N)c1 + [H]; 114.8
trifluoromethyl: COC(=O)c1cccc(OCC(F)(F)F)c1; COC(=O)c1[c]ccc(OCC(F)(F)F)c1 + [H]; 114.8
nitro: COC(=O)c1cccc(OC[N+](=O)[O-])c1; COC(=O)c1[c]ccc(OC[N+](=O)[O-])c1 + [H]; 114.8
carbamoyl: COC(=O)c1cccc(OCC(N)=O)c1; COC(=O)c1[c]ccc(OCC(N)=O)c1 + [H]; 114.9
acetyl: COC(=O)c1cccc(OCC(C)=O)c1; COC(=O)c1[c]ccc(OCC(C)=O)c1 + [H]; 115.0

vinyl: C=CCOCCl; C=C[CH]OCCl + [H]; 82.9
4-(trifluoromethyl)phenyl: FC(F)(F)c1ccc(COCCl)cc1; FC(F)(F)c1ccc([CH]OCCl)cc1 + [H]; 85.1
phenyl: ClCOCc1ccccc1; ClCO[CH]c1ccccc1 + [H]; 86.0
formyl: O=CCOCCl; O=C[CH]OCCl + [H]; 86.1
acetyl: CC(=O)COCCl; CC(=O)[CH]OCCl + [H]; 87.1
ethynyl: C#CCOCCl; C#C[CH]OCCl + [H]; 87.8
cyano: N#CCOCCl; N#C[CH]OCCl + [H]; 90.5
carboxy: O=C(O)COCCl; O=C(O)[CH]OCCl + [H]; 91.0
methoxycarbonyl: COC(=O)COCCl; COC(=O)[CH]OCCl + [H]; 91.5
carbamoyl: NC(=O)COCCl; NC(=O)[CH]OCCl + [H]; 91.5
methylthio: CSCOCCl; CS[CH]OCCl + [H]; 95.1
dimethylamino: CN(C)COCCl; CN(C)[CH]OCCl + [H]; 95.7
mercapto: SCOCCl; S[CH]OCCl + [H]; 95.8
cyclopropyl: ClCOCC1CC1; ClCO[CH]C1CC1 + [H]; 95.9
acetamido: CC(=O)NCOCCl; CC(=O)N[CH]OCCl + [H]; 96.5
amino: NCOCCl; N[CH]OCCl + [H]; 96.6
methyl: CCOCCl; C[CH]OCCl + [H]; 96.6
nitro: O=[N+]([O-])COCCl; O=[N+]([O-])[CH]OCCl + [H]; 96.6
ethyl: CCCOCCl; CC[CH]OCCl + [H]; 96.9
isopropyl: CC(C)COCCl; CC(C)[CH]OCCl + [H]; 97.1
benzyl: ClCOCCc1ccccc1; ClCO[CH]Cc1ccccc1 + [H]; 97.2
aminomethyl: NCCOCCl; NC[CH]OCCl + [H]; 97.2
cyanomethyl: N#CCCOCCl; N#CC[CH]OCCl + [H]; 97.7
hydroxymethyl: OCCOCCl; OC[CH]OCCl + [H]; 97.9
hydroxy: OCOCCl; O[CH]OCCl + [H]; 98.0
tert-butyl: CC(C)(C)COCCl; CC(C)(C)[CH]OCCl + [H]; 98.0
chloro: ClCOCCl; Cl[CH]OCCl + [H]; 98.1
difluoromethyl: FC(F)COCCl; FC(F)[CH]OCCl + [H]; 98.2
H: COCCl; [CH2]OCCl + [H]; 98.3
trifluoromethyl: FC(F)(F)COCCl; FC(F)(F)[CH]OCCl + [H]; 98.4
methoxy: COCOCCl; CO[CH]OCCl + [H]; 98.5
bromo: ClCOCBr; ClCO[CH]Br + [H]; 98.7
methylsulfonyl: CS(=O)(=O)COCCl; CS(=O)(=O)[CH]OCCl + [H]; 98.9
phenoxy: ClCOCOc1ccccc1; ClCO[CH]Oc1ccccc1 + [H]; 99.0
acetoxy: CC(=O)OCOCCl; CC(=O)O[CH]OCCl + [H]; 99.9
fluoro: FCOCCl; F[CH]OCCl + [H]; 100.9

vinyl: C=CCSCC#N; [CH2]C=C + N#CC[S]; 63.6
ethynyl: C#CCSCC#N; C#C[CH2] + N#CC[S]; 64.2
4-(trifluoromethyl)phenyl: N#CCSCc1ccc(C(F)(F)F)cc1; N#CC[S] + [CH2]c1ccc(C(F)(F)F)cc1; 65.6
4-chlorophenyl: N#CCSCc1ccc(Cl)cc1; N#CC[S] + [CH2]c1ccc(Cl)cc1; 65.6
phenyl: N#CCSCc1ccccc1; N#CC[S] + [CH2]c1ccccc1; 66.2
cyano: N#CCSCC#N; [CH2]C#N + N#CC[S]; 66.4
formyl: N#CCSCC=O; N#CC[S] + [CH2]C=O; 68.7
methylthio: CSCSCC#N; [CH2]SC + N#CC[S]; 70.0
mercapto: N#CCSCS; N#CC[S] + [CH2]S; 70.2
dimethylamino: CN(C)CSCC#N; [CH2]N(C)C + N#CC[S]; 70.3
acetyl: CC(=O)CSCC#N; [CH2]C(C)=O + N#CC[S]; 70.5
amino: N#CCSCN; N#CC[S] + [CH2]N; 70.8
carboxy: N#CCSCC(=O)O; N#CC[S] + [CH2]C(=O)O; 71.1
methoxycarbonyl: COC(=O)CSCC#N; [CH2]C(=O)OC + N#CC[S]; 71.6
acetamido: CC(=O)NCSCC#N; [CH2]NC(C)=O + N#CC[S]; 72.4
carbamoyl: N#CCSCC(N)=O; N#CC[S] + [CH2]C(N)=O; 72.5
chloro: N#CCSCCl; N#CC[S] + [CH2]Cl; 73.5
nitro: N#CCSC[N+](=O)[O-]; N#CC[S] + [CH2][N+](=O)[O-]; 73.7
methoxy: COCSCC#N; [CH2]OC + N#CC[S]; 74.4
hydroxy: N#CCSCO; N#CC[S] + [CH2]O; 74.5
cyclopropyl: N#CCSCC1CC1; N#CC[S] + [CH2]C1CC1; 74.9
bromo: N#CCSCBr; N#CC[S] + [CH2]Br; 74.9
acetoxy: CC(=O)OCSCC#N; [CH2]OC(C)=O + N#CC[S]; 75.7
methyl: CCSCC#N; [CH2]C + N#CC[S]; 76.1
H: CSCC#N; [CH3] + N#CC[S]; 76.2
trifluoromethyl: N#CCSCC(F)(F)F; N#CC[S] + [CH2]C(F)(F)F; 76.5
ethyl: CCCSCC#N; [CH2]CC + N#CC[S]; 76.6
allyl: C=CCCSCC#N; [CH2]CC=C + N#CC[S]; 76.8
tert-butyl: CC(C)(C)CSCC#N; [CH2]C(C)(C)C + N#CC[S]; 76.9
isopropyl: CC(C)CSCC#N; [CH2]C(C)C + N#CC[S]; 77.1
fluoro: N#CCSCF; N#CC[S] + [CH2]F; 77.1
hydroxymethyl: N#CCSCCO; N#CC[S] + [CH2]CO; 77.6
aminomethyl: N#CCSCCN; N#CC[S] + [CH2]CN; 78.1
benzyl: N#CCSCCc1ccccc1; N#CC[S] + [CH2]Cc1ccccc1; 78.7
methylsulfonyl: CS(=O)(=O)CSCC#N; [CH2]S(C)(=O)=O + N#CC[S]; 78.7